# Computed vibrations of CS[C@@H]1CCC[C@@H]1F, C6H11FS (isolated molecules, harmonic)

Harmonic vibrations (cm^-1): 51, 61, 139, 186, 207, 236, 307, 369, 457, 603, 696, 733, 778, 822, 881, 903, 931, 965, 979, 990, 1000, 1043, 1065, 1139, 1177, 1215, 1262, 1277, 1288, 1301, 1336, 1343, 1358, 1363, 1386, 1476, 1481, 1496, 1500, 1518, 3031, 3058, 3062, 3071, 3074, 3108, 3112, 3125, 3133, 3142, 3170
Zero-point energy: 427.1 kJ/mol
Entropy at 298.15 K (vibrations below 60 cm^-1 counted as 60): 390.5 J/(mol K)
Rotational constants (GHz): 2.887, 1.256, 1.109